**Enthalpies of isomers of C10H19NO (calculated, gas phase, 298.15 K, ±2 kJ/mol)**

isomer: ΔH relative to the lowest isomer listed (kJ/mol)
- CC(C)CC(=O)/C=C/CN(C)C: 68
- CC(C)CC(=O)N(C)CC1CC1: 30
- CC(C)(C)C/C=C/C(=O)CCN: 8
- C=CCC(=O)N(C)CC(C)(C)C: 0